## Bond dissociation enthalpies, calculated (gas phase, 298.15 K, ±0.02 eV)

### COCSCC(=O)O

{"bond": "C-S", "radicals_formed": "COC[S] + [CH2]C(=O)O", "bond_dissociation_enthalpy_ev": 2.977}
{"bond": "C-S", "radicals_formed": "[CH2]OC + O=C(O)C[S]", "bond_dissociation_enthalpy_ev": 3.167}
{"bond": "C-O", "radicals_formed": "C[O] + [CH2]SCC(=O)O", "bond_dissociation_enthalpy_ev": 3.466}
{"bond": "C-O", "radicals_formed": "[CH3] + [O]CSCC(=O)O", "bond_dissociation_enthalpy_ev": 3.625}
{"bond": "C-C", "radicals_formed": "[CH2]SCOC + O=[C]O", "bond_dissociation_enthalpy_ev": 3.652}
{"bond": "C-H", "radicals_formed": "COCS[CH]C(=O)O + [H]", "bond_dissociation_enthalpy_ev": 3.798}
{"bond": "C-H", "radicals_formed": "CO[CH]SCC(=O)O + [H]", "bond_dissociation_enthalpy_ev": 4.022}
{"bond": "C-H", "radicals_formed": "[CH2]OCSCC(=O)O + [H]", "bond_dissociation_enthalpy_ev": 4.210}
{"bond": "O-H", "radicals_formed": "COCSCC([O])=O + [H]", "bond_dissociation_enthalpy_ev": 4.664}
{"bond": "C-O", "radicals_formed": "COCSC[C]=O + [OH]", "bond_dissociation_enthalpy_ev": 4.682}

### COCSCC(F)(F)F

{"bond": "C-S", "radicals_formed": "[CH2]OC + FC(F)(F)C[S]", "bond_dissociation_enthalpy_ev": 3.170}
{"bond": "C-S", "radicals_formed": "COC[S] + [CH2]C(F)(F)F", "bond_dissociation_enthalpy_ev": 3.272}
{"bond": "C-O", "radicals_formed": "C[O] + [CH2]SCC(F)(F)F", "bond_dissociation_enthalpy_ev": 3.514}
{"bond": "C-O", "radicals_formed": "[CH3] + [O]CSCC(F)(F)F", "bond_dissociation_enthalpy_ev": 3.658}
{"bond": "C-C", "radicals_formed": "[CH2]SCOC + F[C](F)F", "bond_dissociation_enthalpy_ev": 4.017}
{"bond": "C-H", "radicals_formed": "CO[CH]SCC(F)(F)F + [H]", "bond_dissociation_enthalpy_ev": 4.077}
{"bond": "C-H", "radicals_formed": "COCS[CH]C(F)(F)F + [H]", "bond_dissociation_enthalpy_ev": 4.137}
{"bond": "C-H", "radicals_formed": "[CH2]OCSCC(F)(F)F + [H]", "bond_dissociation_enthalpy_ev": 4.223}
{"bond": "C-F", "radicals_formed": "COCSC[C](F)F + [F]", "bond_dissociation_enthalpy_ev": 5.510}